Calculated reaction energies (isolated molecules, 298.15 K, ±4 kJ/mol):

reaction,type,reaction enthalpy (kJ/mol),ΔG (kJ/mol)
COC(=O)C(N)c1nnc(OC)c(CC(=O)O)c1S + chlorine (ClCl) -> COC(=O)C(N)(Cl)c1nnc(OC)c(CC(=O)O)c1S + hydrogen chloride (Cl),chlorination of a saturated carbon,-116.2,-110.7
COC(=O)C(N)c1nnc(OC)c(CC(=O)O)c1S + methane (C) -> CCc1c(OC)nnc(C(N)C(=O)OC)c1S + formic acid (O=CO),exchange of groups with methane,28.3,20.0
COC(=O)C(N)c1nnc(OC)c(CC(=O)O)c1S -> COC(=O)C(N)c1nnc(OC)c(C)c1S + carbon dioxide (O=C=O),loss of carbon dioxide,-37.7,-86.1
COC(=O)C(N)c1nnc(OC)c(CC(=O)O)c1S + methylamine (CN) -> CNC(=O)Cc1c(OC)nnc(C(N)C(=O)OC)c1S + water (O),condensation of the acid with methylamine,-32.0,-28.6
COC(=O)C(N)c1nnc(OC)c(CC(=O)O)c1S + water (O) -> methanol (CO) + COc1nnc(C(N)C(=O)O)c(S)c1CC(=O)O,hydrolysis of the C(=O)-O bond,20.2,14.7
COC(=O)C(N)c1nnc(OC)c(CC(=O)O)c1S + methanol (CO) -> COC(=O)Cc1c(OC)nnc(C(N)C(=O)OC)c1S + water (O),esterification with methanol,-24.6,-18.8
COC(=O)C(N)c1nnc(OC)c(CC(=O)O)c1S + chlorine (ClCl) -> COC(=O)C(N)c1nnc(OCCl)c(CC(=O)O)c1S + hydrogen chloride (Cl),chlorination of a saturated carbon,-116.7,-112.6
COC(=O)C(N)c1nnc(OC)c(CC(=O)O)c1S + methane (C) -> COC(=O)CN + COc1nnc(C)c(S)c1CC(=O)O,exchange of groups with methane,19.2,3.8
COC(=O)C(O)Cc1ccc(N(C)C)cc1 -> COC(=O)C(=O)Cc1ccc(N(C)C)cc1 + hydrogen ([H][H]),loss of hydrogen from the alcohol,87.8,49.8
COC(=O)C(O)Cc1ccc(N(C)C)cc1 -> COC(=O)C=Cc1ccc(N(C)C)cc1 + water (O),loss of water,19.6,-29.5
COC(=O)C(O)Cc1ccc(N(C)C)cc1 + methane (C) -> CC(O)Cc1ccc(N(C)C)cc1 + methyl formate (COC=O),exchange of groups with methane,29.0,18.6
COC(=O)C(O)Cc1ccc(N(C)C)cc1 + chlorine (ClCl) -> COC(=O)C(O)C(Cl)c1ccc(N(C)C)cc1 + hydrogen chloride (Cl),chlorination of a saturated carbon,-123.2,-120.0
COC(=O)C(O)Cc1ccc(N(C)C)cc1 + nitric acid (O[N+](=O)[O-]) -> COC(=O)C(O)Cc1ccc(N(C)C)cc1[N+](=O)[O-] + water (O),nitration of the aromatic ring with nitric acid,-132.1,-122.0
COC(=O)C(O)Cc1ccc(N(C)C)cc1 + chlorine (ClCl) -> COC(=O)C(O)Cc1ccc(N(C)C)c(Cl)c1 + hydrogen chloride (Cl),chlorination of the aromatic ring,-123.7,-117.0
COC(=O)C(O)Cc1ccc(N(C)C)cc1 + chlorine (ClCl) -> COC(=O)C(O)Cc1ccc(N(C)CCl)cc1 + hydrogen chloride (Cl),chlorination of a saturated carbon,-145.2,-140.8
COC(=O)C(O)Cc1ccc(N(C)C)cc1 + nitric acid (O[N+](=O)[O-]) -> COC(=O)C(O)Cc1ccc(N(C)C)c([N+](=O)[O-])c1 + water (O),nitration of the aromatic ring with nitric acid,-111.9,-102.0
COC(=O)C(OC1CCCC1(NN)C(=O)O)c1cnc(C)cn1 + chlorine (ClCl) -> COC(=O)C(OC1CCCC1(NN)C(=O)O)c1cnc(C)c(Cl)n1 + hydrogen chloride (Cl),chlorination of the aromatic ring,-105.2,-102.1
COC(=O)C(OC1CCCC1(NN)C(=O)O)c1cnc(C)cn1 + chlorine (ClCl) -> COC(=O)C(OC1C(Cl)CCC1(NN)C(=O)O)c1cnc(C)cn1 + hydrogen chloride (Cl),chlorination of a saturated carbon,-115.4,-111.9
COC(=O)C(OC1CCCC1(NN)C(=O)O)c1cnc(C)cn1 -> COC(=O)C(OC1CCCC1NN)c1cnc(C)cn1 + carbon dioxide (O=C=O),loss of carbon dioxide,0.3,-50.0
COC(=O)C(OC1CCCC1(NN)C(=O)O)c1cnc(C)cn1 + methane (C) -> COC(=O)C(OC1CCCC1(C)NN)c1cnc(C)cn1 + formic acid (O=CO),exchange of groups with methane,62.6,47.5
COC(=O)C(OC1CCCC1(NN)C(=O)O)c1cnc(C)cn1 + chlorine (ClCl) -> COC(=O)C(OC1CCCC1(NN)C(=O)O)c1ncc(C)nc1Cl + hydrogen chloride (Cl),chlorination of the aromatic ring,-97.4,-95.0
COC(=O)C(OC1CCCC1(NN)C(=O)O)c1cnc(C)cn1 + nitric acid (O[N+](=O)[O-]) -> COC(=O)C(OC1CCCC1(NN)C(=O)O)c1cnc(C)c([N+](=O)[O-])n1 + water (O),nitration of the aromatic ring with nitric acid,-85.5,-79.1
COC(=O)C(OC1CCCC1(NN)C(=O)O)c1cnc(C)cn1 + chlorine (ClCl) -> Cc1cnc(C(OC2CCCC2(NN)C(=O)O)C(=O)OCCl)cn1 + hydrogen chloride (Cl),chlorination of a saturated carbon,-109.1,-105.5
COC(=O)C(OC1CCCC1(NN)C(=O)O)c1cnc(C)cn1 + methylamine (CN) -> CNC(=O)C1(NN)CCCC1OC(C(=O)OC)c1cnc(C)cn1 + water (O),condensation of the acid with methylamine,-17.0,-16.1
COC(=O)C(Oc1csc(NN)c1)C(F)(F)C(N)=O + chlorine (ClCl) -> COC(=O)C(Oc1cc(NN)sc1Cl)C(F)(F)C(N)=O + hydrogen chloride (Cl),chlorination of the aromatic ring,-94.5,-92.0
COC(=O)C(Oc1csc(NN)c1)C(F)(F)C(N)=O + chlorine (ClCl) -> COC(=O)C(Oc1csc(NN)c1Cl)C(F)(F)C(N)=O + hydrogen chloride (Cl),chlorination of the aromatic ring,-119.3,-117.2
COC(=O)C(Oc1csc(NN)c1)C(F)(F)C(N)=O + water (O) -> COC(=O)C(Oc1csc(NN)c1)C(F)(F)C(=O)O + ammonia (N),hydrolysis of the C(=O)-N bond,21.2,21.1
COC(=O)C(Oc1csc(NN)c1)C(F)(F)C(N)=O + chlorine (ClCl) -> NNc1cc(OC(C(=O)OCCl)C(F)(F)C(N)=O)cs1 + hydrogen chloride (Cl),chlorination of a saturated carbon,-117.9,-114.7
COC(=O)C(Oc1csc(NN)c1)C(F)(F)C(N)=O + methane (C) -> COC(=O)C(Oc1csc(NN)c1)C(C)(F)F + formamide (NC=O),exchange of groups with methane,0.9,-10.2
COC(=O)C(Oc1csc(NN)c1)C(F)(F)C(N)=O + methane (C) -> COC(=O)C(C)Oc1csc(NN)c1 + NC(=O)C(F)F,exchange of groups with methane,9.5,-4.9
COC(=O)C(Oc1csc(NN)c1)C(F)(F)C(N)=O + chlorine (ClCl) -> COC(=O)C(Cl)(Oc1csc(NN)c1)C(F)(F)C(N)=O + hydrogen chloride (Cl),chlorination of a saturated carbon,-97.5,-92.5
COC(=O)C(Oc1csc(NN)c1)C(F)(F)C(N)=O + water (O) -> methanol (CO) + NNc1cc(OC(C(=O)O)C(F)(F)C(N)=O)cs1,hydrolysis of the C(=O)-O bond,19.9,16.4
COC(=O)C(P(C)C)[Si](C)(CC#N)c1nc(O)nc(Cl)c1C + methane (C) -> hydrogen cyanide (C#N) + CC[Si](C)(c1nc(O)nc(Cl)c1C)C(C(=O)OC)P(C)C,exchange of groups with methane,60.3,60.7
COC(=O)C(P(C)C)[Si](C)(CC#N)c1nc(O)nc(Cl)c1C + chlorine (ClCl) -> COC(=O)C(P(C)C)[Si](C)(c1nc(O)nc(Cl)c1C)C(Cl)C#N + hydrogen chloride (Cl),chlorination of a saturated carbon,-89.0,-84.4
COC(=O)C(P(C)C)[Si](C)(CC#N)c1nc(O)nc(Cl)c1C + chlorine (ClCl) -> Cc1c(Cl)nc(O)nc1[Si](C)(CC#N)C(C(=O)OCCl)P(C)C + hydrogen chloride (Cl),chlorination of a saturated carbon,-113.4,-106.0
COC(=O)C(P(C)C)[Si](C)(CC#N)c1nc(O)nc(Cl)c1C + methane (C) -> methyl formate (COC=O) + Cc1c(Cl)nc(O)nc1[Si](C)(CC#N)C(C)P(C)C,exchange of groups with methane,59.5,49.1
COC(=O)C(P(C)C)[Si](C)(CC#N)c1nc(O)nc(Cl)c1C + water (O) -> COC(=O)C(P(C)C)[Si](C)(CC(N)=O)c1nc(O)nc(Cl)c1C,addition of water to the C≡N bond,-71.4,-20.7
COC(=O)C(P(C)C)[Si](C)(CC#N)c1nc(O)nc(Cl)c1C + water (O) -> methanol (CO) + Cc1c(Cl)nc(O)nc1[Si](C)(CC#N)C(C(=O)O)P(C)C,hydrolysis of the C(=O)-O bond,29.3,26.2
COC(=O)C(S)SC1CCCC(C(=O)Nc2ccccn2)SC1 + methane (C) -> methyl acetate (COC(C)=O) + O=C(Nc1ccccn1)C1CCCC(SCS)CS1,exchange of groups with methane,8.9,-5.9
COC(=O)C(S)SC1CCCC(C(=O)Nc2ccccn2)SC1 + nitric acid (O[N+](=O)[O-]) -> COC(=O)C(S)SC1CCCC(C(=O)Nc2ncccc2[N+](=O)[O-])SC1 + water (O),nitration of the aromatic ring with nitric acid,-93.1,-84.6
COC(=O)C(S)SC1CCCC(C(=O)Nc2ccccn2)SC1 + nitric acid (O[N+](=O)[O-]) -> COC(=O)C(S)SC1CCCC(C(=O)Nc2ccc([N+](=O)[O-])cn2)SC1 + water (O),nitration of the aromatic ring with nitric acid,-109.0,-102.7
COC(=O)C(S)SC1CCCC(C(=O)Nc2ccccn2)SC1 + chlorine (ClCl) -> COC(=O)C(S)SC1CCCC(C(=O)Nc2cccc(Cl)n2)SC1 + hydrogen chloride (Cl),chlorination of the aromatic ring,-116.4,-113.2
COC(=O)C(S)SC1CCCC(C(=O)Nc2ccccn2)SC1 + methane (C) -> CC(S)SC1CCCC(C(=O)Nc2ccccn2)SC1 + methyl formate (COC=O),exchange of groups with methane,35.2,24.8
COC(=O)C(S)SC1CCCC(C(=O)Nc2ccccn2)SC1 + hydrogen peroxide (OO) -> COC(=O)C(S)S(=O)C1CCCC(C(=O)Nc2ccccn2)SC1 + water (O),oxidation of the sulfur atom with hydrogen peroxide,-212.0,-204.7
COC(=O)C(S)SC1CCCC(C(=O)Nc2ccccn2)SC1 + water (O) -> COC(=O)C(S)SC1CCCC(C(=O)O)SC1 + 2-aminopyridine (Nc1ccccn1),hydrolysis of the C(=O)-N bond,21.5,10.8
COC(=O)C(S)SC1CCCC(C(=O)Nc2ccccn2)SC1 + hydrogen peroxide (OO) -> COC(=O)C(S)SC1CCCC(C(=O)Nc2ccccn2)S(=O)C1 + water (O),oxidation of the sulfur atom with hydrogen peroxide,-212.4,-205.0
COC(=O)C(c1cc[nH]n1)C1CO1 + nitric acid (O[N+](=O)[O-]) -> COC(=O)C(c1cc([N+](=O)[O-])[nH]n1)C1CO1 + water (O),nitration of the aromatic ring with nitric acid,-108.4,-99.9
COC(=O)C(c1cc[nH]n1)C1CO1 + chlorine (ClCl) -> COC(=O)C(c1n[nH]cc1Cl)C1CO1 + hydrogen chloride (Cl),chlorination of the aromatic ring,-104.5,-100.1
COC(=O)C(c1cc[nH]n1)C1CO1 + water (O) -> COC(=O)C(c1cc[nH]n1)C(O)CO,opening of the epoxide with water,-108.0,-60.2
COC(=O)C(c1cc[nH]n1)C1CO1 + water (O) -> methanol (CO) + O=C(O)C(c1cc[nH]n1)C1CO1,hydrolysis of the C(=O)-O bond,21.9,19.6
COC(=O)C(c1cc[nH]n1)C1CO1 + methane (C) -> methyloxirane (CC1CO1) + COC(=O)Cc1cc[nH]n1,exchange of groups with methane,13.0,3.9
COC(=O)C(c1cc[nH]n1)C1CO1 + chlorine (ClCl) -> COC(=O)C(c1cc(Cl)[nH]n1)C1CO1 + hydrogen chloride (Cl),chlorination of the aromatic ring,-107.5,-104.8
COC(=O)C(c1cc[nH]n1)C1CO1 + chlorine (ClCl) -> COC(=O)C(Cl)(c1cc[nH]n1)C1CO1 + hydrogen chloride (Cl),chlorination of a saturated carbon,-103.9,-99.4